Calculated bond lengths and angles (isolated molecules, atoms numbered as in the SMILES, hydrogens last)

**c1ccc(CCC[C@@H]2CCS[C@@H]3CCC[C@H]3C2)cc1**

bond	length (Å)
C1:C2	1.390
C2:C3	1.392
C3:C4	1.394
C4-C5	1.508
C5-C6	1.535
C6-C7	1.529
C7-C8	1.532
C8-C9	1.538
C9-C10	1.528
C10-S11	1.810
S11-C12	1.811
C12-C13	1.549
C13-C14	1.533
C14-C15	1.524
C15-C16	1.530
C16-C17	1.524
C4:C18	1.396
C18:C19	1.390
C19:C1	1.392
C17-C8	1.529
C16-C12	1.544

angle	value (degrees)
C2-C1-C19	119.5
C1-C2-C3	120.1
C2-C3-C4	121.1
C3-C4-C5	121.2
C3-C4-C18	118.2
C5-C4-C18	120.6
C4-C5-C6	115.7
C5-C6-C7	115.2
C6-C7-C8	116.6
C7-C8-C9	110.7
C7-C8-C17	110.9
C9-C8-C17	113.3
C8-C9-C10	113.0
C9-C10-S11	117.4

**c1ccc(CCC[C@@H]2CCS[C@H]3CCC[C@@H]3C2)cc1**

bond	length (Å)
C1:C2	1.392
C2:C3	1.389
C3:C4	1.396
C4-C5	1.505
C5-C6	1.532
C6-C7	1.522
C7-C8	1.530
C8-C9	1.531
C9-C10	1.527
C10-S11	1.811
S11-C12	1.803
C12-C13	1.527
C13-C14	1.549
C14-C15	1.543
C15-C16	1.528
C16-C17	1.522
C4:C18	1.394
C18:C19	1.392
C19:C1	1.390
C17-C8	1.538
C16-C12	1.525

angle	value (degrees)
C2-C1-C19	119.5
C1-C2-C3	120.1
C2-C3-C4	121.0
C3-C4-C5	120.2
C3-C4-C18	118.4
C5-C4-C18	121.4
C4-C5-C6	112.6
C5-C6-C7	113.1
C6-C7-C8	113.7
C7-C8-C9	108.7
C7-C8-C17	111.4
C9-C8-C17	114.2
C8-C9-C10	117.4
C9-C10-S11	116.5